## Computed enthalpies of homolysis (isolated molecules, 298.15 K, ±0.4 kcal/mol)

### C=Cc1cscc1C

bond: radicals formed, enthalpy of homolysis (kcal/mol)
C-H: [CH2]c1cscc1C=C + [H], 89.9
C-H: C=[C]c1cscc1C + [H], 102.2
C-C: C=Cc1[c]csc1 + [CH3], 104.5
C-H: [CH]=Cc1cscc1C + [H], 109.9
C-H: C=Cc1[c]scc1C + [H], 117.1
C-H: C=Cc1cs[c]c1C + [H], 117.6
C-C: [CH]=C + Cc1[c]csc1, 117.7

### C#CCNC(N)=S

C-N: C#C[CH2] + [NH]C(N)=S, 66.8
C-H: C#C[CH]NC(N)=S + [H], 82.4
C-N: C#CC[NH] + N[C]=S, 91.5
C-N: C#CCN[C]=S + [NH2], 92.3
N-H: C#CCNC([NH])=S + [H], 96.7
N-H: C#CC[N]C(N)=S + [H], 98.0
C-C: [C]#C + [CH2]NC(N)=S, 114.9
C-H: [C]#CCNC(N)=S + [H], 133.6